## Reaction enthalpies from bond strengths, calculated (gas phase, 298.15 K, bond dissociation enthalpies in kJ/mol, from a machine-learned potential, ±2 kJ/mol)

C1CCNCSCC1 + hydrogen chloride (Cl) → ClC1NCCCCCS1 + hydrogen ([H][H])
Broken: C-H in C1CCNCSCC1 371, Cl-H in hydrogen chloride (Cl) 431
Formed: C-Cl in ClC1NCCCCCS1 320, H-H in hydrogen ([H][H]) 435
ΔH = 802 - 755 = 47 kJ/mol